Reaction energies (computed, isolated molecules, 298.15 K, ±0.02 to 0.06 eV)

reaction: type, heat of reaction (eV), ΔG (eV)
- ON=CC1(Nc2ncc(Cl)cc2OC(F)(F)F)CCCCCS1 + ClCl → ON=CC1(Nc2ncc(Cl)c(Cl)c2OC(F)(F)F)CCCCCS1 + Cl: chlorination of the aromatic ring, -1.132, -1.091
- ON=CC1(Nc2ncc(Cl)cc2OC(F)(F)F)CCCCCS1 + O[N+](=O)[O-] → O=[N+]([O-])c1nc(NC2(C=NO)CCCCCS2)c(OC(F)(F)F)cc1Cl + O: nitration of the aromatic ring with nitric acid, -0.997, -0.939
- COC(=O)c1ccc2cc(C=O)oc2c1 + O → CO + O=Cc1cc2ccc(C(=O)O)cc2o1: hydrolysis of the C(=O)-O bond, 0.220, 0.167
- COC(=O)c1ccc2cc(C=O)oc2c1 + ClCl → COC(=O)c1ccc2c(Cl)c(C=O)oc2c1 + Cl: chlorination of the aromatic ring, -1.097, -1.074
- c1cc2c(s1)CC2 + ClCl → ClC1Cc2sccc21 + Cl: chlorination of a saturated carbon, -1.301, -1.284
- c1cc2c(s1)CC2 + O[N+](=O)[O-] → O=[N+]([O-])c1cc2c(s1)CC2 + O: nitration of the aromatic ring with nitric acid, -1.190, -1.132
- C=Cc1ccc2c(F)c[nH]c2c1 + O → CC(O)c1ccc2c(F)c[nH]c2c1: addition of water to the C=C bond, -0.427, 0.061
- C=Cc1ccc2c(F)c[nH]c2c1 + ClCl → C=Cc1cc(Cl)c2c(F)c[nH]c2c1 + Cl: chlorination of the aromatic ring, -1.224, -1.200
- C#CC1CCC(CN)CC1OC(C)=O + ClCl → C#CC1CCC(Cl)(CN)CC1OC(C)=O + Cl: chlorination of a saturated carbon, -1.445, -1.385
- C#CC1CCC(CN)CC1OC(C)=O + ClCl → C#CC1CCC(CN)CC1OC(=O)CCl + Cl: chlorination of a saturated carbon, -0.993, -0.926
- OB(O)C[SiH2]OC(F)(F)F + ClCl → OB(O)C(Cl)[SiH2]OC(F)(F)F + Cl: chlorination of a saturated carbon, -1.049, -1.034
- CCC(=O)NC1CC2CSCCC2(N(C)c2cccc(NO)n2)C1 + OO → CCC(=O)NC1CC2CS(=O)CCC2(N(C)c2cccc(NO)n2)C1 + O: oxidation of the sulfur atom with hydrogen peroxide, -2.350, -2.266
- CCC(=O)NC1CC2CSCCC2(N(C)c2cccc(NO)n2)C1 + ClCl → CCC(=O)NC1CC2CSCCC2(N(C)c2nc(NO)ccc2Cl)C1 + Cl: chlorination of the aromatic ring, -1.144, -1.090
- CC1CCC1Cc1ccccc1 + [H][H] → CCC(CC)Cc1ccccc1: opening of the four-membered ring with hydrogen, -1.338, -1.009
- CC1CCC1Cc1ccccc1 + ClCl → CC1CCC1C(Cl)c1ccccc1 + Cl: chlorination of a saturated carbon, -1.344, -1.317